Proton affinities of CC(=O)NCNS(=O)(=O)CN(C)C (computed, isolated molecules, 298.15 K, ±0.6 kcal/mol)

ion formed	atom	proton affinity (kcal/mol)
CC(=O)NCNS(=O)(=O)C[NH+](C)C	N	233.7